Isomers, computed (gas phase, 298.15 K)

C5H8N2O4 (±2 kJ/mol)

isomer: relative enthalpy (kJ/mol)
NC[C@H]1C[C@H]([N+](=O)[O-])C(=O)O1: 319.1
O=C1C[C@H](CO)CN1[N+](=O)[O-]: 394.1
CON1C[C@H]([N+](=O)[O-])CC1=O: 489.5
O=C(O)[C@H]1CNC[C@@H]1[N+](=O)[O-]: 301.3
NC[C@H]1C[C@H]([N+](=O)[O-])OC1=O: 303.6
CC(=O)NN(C(=O)O)[C@H]1CO1: 176.2
OCCONc1coc(O)n1: 316.3
COc1nc(NO)oc1OC: 392.5
CC(=O)NN(C(C)=O)C(=O)O: 0.0
COc1noc(N)c1OCO: 305.5
O=C1C[C@H]([N+](=O)[O-])CN1CO: 299.8
CO[C@H]1CC(=O)N([N+](=O)[O-])C1: 433.8

C10H19NO3S (±3 kJ/mol)

CC(C)(C)O[C@H]1COCS[C@@H]2CNO[C@@H]21: 344.2
CCOCN(C)[C@H]1CC[C@H](C(=O)O)CS1: 121.5
CC(=O)OCNC(=O)[C@H](S)CC(C)(C)C: 0.0
CC[C@H]1CC[C@H](C(N)=O)[C@@H](S(C)(=O)=O)C1: 16.8
CO[C@]1(S(C)(=O)=O)C[C@@H]2CNCCC[C@@H]21: 257.3

C15H16ClF3N2OS (±1.4 kJ/mol)

CC(=O)N[C@H]1[C@@H](Cl)[C@H]2C[C@H](C(F)(F)F)C[C@@H]2S[C@]1(C)C#CC#N: 16.1
CC(=O)N[C@H]1[C@@H](Cl)[C@@H]2C[C@H](C(F)(F)F)C[C@H]2S[C@]1(C)C#CC#N: 0.5
CC(=O)N[C@H]1[C@@H](Cl)[C@H]2C[C@H](C(F)(F)F)C[C@@H]2S[C@@]1(C)C#CC#N: 0.0
CC(=O)N[C@H]1[C@H](Cl)[C@@H]2C[C@H](C(F)(F)F)C[C@@H]2S[C@@]1(C)C#CC#N: 3.6

C9H14N2OS (±1 kJ/mol)

C[C@H]1CC[C@@H](COc2cn[nH]c2)S1: 0.0
C[C@H]1CC[C@H](COc2cn[nH]c2)S1: 1.8

C19H20O3S (±1.4 kJ/mol)

C#Cc1cc2c(c3cc(O)ccc13)C[C@H](OCC)[C@@](C)(OC)S2: 7.2
C#Cc1cc2c(c3cc(O)ccc13)C[C@H](OCC)[C@](C)(OC)S2: 0.0

C7H12 (±0.7 kJ/mol)

C=C(C)C/C=C/C: 0.0
C=C(C)C/C=C\C: 4.8